Enthalpies of isomers (calculated, isolated molecules, 298.15 K)

**C11H12O2 (±0.01 eV)**

isomer	ΔH relative to the lowest isomer listed (eV)
Cc1ccc(/C=C/C(=O)CO)cc1	0.000
Cc1ccc(/C=C\C(=O)CO)cc1	0.220

**C9H12O4 (±0.01 eV)**

isomer	ΔH relative to the lowest isomer listed (eV)
C=CCC(=O)/C=C/[C@@H](O)OC(C)=O	0.000
C=CCC(=O)/C=C\[C@@H](O)OC(C)=O	0.071

**C4H8N4O (±0.018 eV)**

isomer	ΔH relative to the lowest isomer listed (eV)
Nc1nnc(CCO)[nH]1	0.000
NCCOc1ncn[nH]1	0.411
CO[C@@H](N)n1cncn1	0.478
CN(C)NC(=O)NC#N	0.805
Cn1nnc(CCO)n1	0.969
CN[C@@H](N)c1ncon1	1.214
NNCOc1cnc[nH]1	1.305
CCN(N)c1ncno1	1.736

**C5H7BrOSSi (±0.018 eV)**

isomer	ΔH relative to the lowest isomer listed (eV)
Br[SiH2]OCc1cccs1	0.000
BrCO[SiH2]c1cccs1	1.075

**C12H14N2O3 (±0.012 eV)**

isomer	ΔH relative to the lowest isomer listed (eV)
CC(=O)CCC(=O)O/N=C/c1ccc(N)cc1	0.000
CC(=O)CCC(=O)O/N=C\c1ccc(N)cc1	0.068

**C14H25F3Si (±0.012 eV)**

isomer	ΔH relative to the lowest isomer listed (eV)
C[Si](C)(C)[C@@]1(C(F)(F)F)CC[C@@H]2CCCC[C@H]2C1	0.000
C[Si](C)(C)[C@@]1(C(F)(F)F)CC[C@H]2CCCC[C@@H]2C1	0.025
C[Si](C)(C)[C@@]1(C(F)(F)F)CC[C@@H]2CCCC[C@@H]2C1	0.245
C[Si](C)(C)[C@@]1(C(F)(F)F)CC[C@H]2CCCC[C@H]2C1	0.359

**C12H11F3O2 (±0.03 eV)**

isomer	ΔH relative to the lowest isomer listed (eV)
CC(=O)CC(=O)Cc1ccc(C(F)(F)F)cc1	0.000
C=C[C@@H](OC(C)=O)c1ccc(C(F)(F)F)cc1	0.241
C=C[C@@H](OC(=O)Cc1ccccc1)C(F)(F)F	0.359
C=CCOC(=O)Cc1ccc(C(F)(F)F)cc1	0.366
CC(=O)/C=C\[C@@H](O)c1ccc(C(F)(F)F)cc1	0.619
C=CCC(=O)[C@@H](O)c1ccc(C(F)(F)F)cc1	0.725
O=C=C(CCCO)c1ccc(C(F)(F)F)cc1	0.910
C#CCC(O)(O)Cc1ccc(C(F)(F)F)cc1	1.351
C=C(/C=C/c1ccc(OC)cc1)OC(F)(F)F	1.405
CC#CC(O)(O)Cc1ccc(C(F)(F)F)cc1	1.427
C=C(CO/C=C\O)c1ccc(C(F)(F)F)cc1	1.591
C=C(CO/C=C/C(F)(F)F)Oc1ccccc1	1.887

**C12H9FN2O2 (±0.012 eV)**

isomer	ΔH relative to the lowest isomer listed (eV)
N#Cc1ccc([C@@H]2C(=O)NC(=O)[C@H]2CF)cc1	0.000
N#Cc1ccc([C@@H]2C(=O)NC(=O)[C@@H]2CF)cc1	0.058